Geometry, calculated (isolated molecules, Å, at the energy minimum)

29
C13H13NO2
C -1.5228 0.4928 -3.1197
C -0.9768 1.7716 -3.1864
C 2.6310 -2.1279 5.0820
C -1.7408 2.0803 -5.4018
C 1.3419 -2.0584 4.3978
O -0.9154 -1.6385 2.8275
H -1.0390 -1.5197 0.3389
C -0.2803 2.2993 -2.0895
H -2.0621 0.0700 -3.9522
C -0.6766 0.2639 -0.8580
C 0.0739 -1.0308 2.4840
N 0.1009 -0.1509 1.3779
C -1.3664 -0.2483 -1.9514
C -0.5482 -0.5426 0.3465
H 2.1654 -1.3656 2.5121
C -0.1308 1.5539 -0.9418
H 0.4064 1.9491 -0.0917
H 4.6479 -2.2062 6.1129
H -1.6948 2.8659 -6.1474
C 1.3836 -1.0897 3.2227
C 3.7061 -2.1656 5.6257
H -2.7830 1.8573 -5.1701
H -1.7918 -1.2421 -1.8936
H -1.2515 1.1838 -5.7847
O -1.0618 2.5832 -4.2648
H 1.0586 -3.0503 4.0469
H 0.5681 -1.7500 5.0997
H 1.6284 -0.0792 3.5523
H 0.1299 3.2950 -2.1736
SMILES: C#CCCC(=O)/N=C/c1ccc(OC)cc1

29
C13H13NO2
C -0.9556 -2.0659 2.2668
H 0.9065 -1.2251 3.2484
H 4.0077 3.3450 1.3117
H 1.9440 0.4591 0.8852
O -0.8673 -3.0833 -0.7776
N -1.9393 -1.4261 -1.9309
C -2.5634 -1.8358 0.3817
O 2.6014 2.9287 -0.0572
H -1.7472 0.0957 -3.2154
H -2.0199 -3.6415 1.4032
C -1.3741 -0.3441 -2.2914
H 2.6701 2.3558 1.9363
C 3.3334 2.5260 1.0873
C -2.1717 -2.5909 1.6480
C 1.6697 2.0687 -0.5290
C 0.0338 -1.6083 2.7814
H -0.5613 2.0240 -3.0686
C -0.3059 0.4301 -1.6497
C -1.6587 -2.1674 -0.7888
H 0.2550 -0.9635 -0.0955
C 0.4204 0.0080 -0.5356
H -2.5536 -0.7561 0.5414
H -3.5792 -2.1007 0.0840
C -0.0116 1.6862 -2.1995
H 3.9103 1.6224 0.8867
H -2.9852 -2.5308 2.3708
H 1.1843 3.4706 -2.0688
C 0.9581 2.5006 -1.6511
C 1.3993 0.8185 0.0264
SMILES: C#CCCC(=O)/N=C\c1ccc(OC)cc1

29
C10H9N5O4S
O -0.5329 -6.0910 -0.8826
N 1.0042 -0.9801 0.2121
H 3.4056 2.2606 1.8768
C 1.1540 0.3426 0.1522
H 3.1281 0.9860 -1.6355
C -1.0114 0.7300 -0.4187
C -2.5884 -1.1834 -0.6346
N -0.7488 -5.4599 0.1400
C -0.5569 -4.0736 0.0715
H -3.6841 2.3862 0.7451
C -0.3822 -2.8856 0.0196
C 3.0439 1.6525 -0.7779
C 2.4194 1.8572 1.6528
H 4.0318 2.0554 -0.5604
C 2.5063 0.9190 0.4500
N -3.6483 -1.6173 -0.8059
N -3.4631 1.6037 0.1495
C -1.2920 -0.6428 -0.3838
H 2.3839 2.4774 -1.0426
H 1.7469 2.6858 1.4353
H 2.0547 1.3365 2.5377
O -2.6832 1.4842 -2.2039
O -1.1129 -5.9060 1.2168
H -4.2500 1.1047 -0.2382
O -1.7703 3.2135 -0.6425
C -0.2127 -1.4659 -0.0520
N 0.1783 1.2183 -0.1569
S -2.2740 1.9159 -0.9109
H 3.1543 0.0761 0.6869
SMILES: CC(C)c1nc(C#C[N+](=O)[O-])c(C#N)c(S(N)(=O)=O)n1

16
C6H6N2O2
C -1.1697 -0.6079 0.5227
H -1.9880 -1.0616 -0.0358
H 1.6856 0.0283 0.8526
H 0.3074 -1.2667 -0.8971
H 0.4006 2.4459 -2.1640
C 1.3937 1.5400 -0.5260
N 1.0761 0.3977 0.1467
O 2.2913 2.3140 -0.3168
H 0.0314 -2.8454 3.2489
H -1.5288 0.3351 0.9367
O -1.4071 0.4709 -2.2919
C -0.4601 0.6170 -1.5615
C -0.7312 -1.4884 1.6015
N 0.4323 1.6557 -1.5442
C -0.0220 -0.3282 -0.4453
C -0.3116 -2.2065 2.4734
SMILES: C#CC[C@@H]1NC(=O)NC1=O

13
C4H7NO
C 0.1851 -1.1089 0.3907
H 1.7298 1.0082 -0.4356
H 1.1974 -1.4533 0.6000
C 1.1191 1.2289 0.4590
H -1.9517 0.1291 -0.5652
C -0.1160 0.3950 0.5986
H -0.6678 0.6883 1.4858
O 1.4521 2.0849 1.2432
C -0.8853 0.2894 -0.7399
H -0.7525 1.0955 -1.4609
N -0.1251 -0.9404 -1.0438
H -0.5305 -1.7280 0.9368
H -0.6544 -1.6888 -1.4685
SMILES: O=CC1CNC1

15
C4H6FNO3
F -0.8413 2.0887 -1.9408
H -0.5697 1.7940 0.6107
C 2.3986 -1.4493 0.9309
O -0.9103 -1.0510 -0.9112
C -1.2513 1.0821 0.1514
N 1.1985 -1.5756 0.5297
C -1.8589 1.6568 -1.1028
O 0.5610 -0.3125 0.6526
H -2.4332 0.9038 -1.6376
H -2.4852 2.5167 -0.8736
H 2.8474 -0.5262 1.2720
C -0.5459 -0.2211 -0.1351
O 3.2148 -2.5058 0.9582
H -2.0457 0.8659 0.8687
H 2.7214 -3.2666 0.6269
SMILES: O=C(CCF)O/N=C/O